Computed bond lengths and angles of C[C@]12CC[C@@H](N)[C@H]1O[C@@H](Br)[C@@H]2COC(F)(F)F (gas phase, atoms numbered as in the SMILES, hydrogens last):

bond	length (Å)
C1-C2	1.523
C2-C3	1.562
C3-C4	1.533
C4-C5	1.525
C5-N6	1.450
C5-C7	1.527
C7-O8	1.443
O8-C9	1.374
C9-Br10	2.002
C9-C11	1.529
C11-C12	1.515
C12-O13	1.440
O13-C14	1.338
C14-F15	1.339
C14-F16	1.319
C14-F17	1.337
C7-C2	1.533
C11-C2	1.542

angle	value (degrees)
C1-C2-C3	110.3
C1-C2-C7	112.6
C1-C2-C11	114.2
C3-C2-C7	104.0
C3-C2-C11	112.3
C7-C2-C11	102.9
C2-C3-C4	107.0
C3-C4-C5	104.6
C4-C5-N6	112.5
C4-C5-C7	102.7
N6-C5-C7	117.1
C5-C7-O8	109.5
C5-C7-C2	106.5
O8-C7-C2	106.2